Heats of reaction (computed, gas phase, 298.15 K, ±0.017 to 0.04 eV)

reaction: heat of reaction (eV), ΔG (eV)
O=[N+]([O-])CC1CCC1 + methane (C) → methylcyclobutane (CC1CCC1) + nitromethane (C[N+](=O)[O-]): 0.216, 0.112
O=[N+]([O-])CC1CCC1 + hydrogen ([H][H]) → CCCCC[N+](=O)[O-]: -1.489, -1.182
O=[N+]([O-])CC1CCC1 + chlorine (ClCl) → O=[N+]([O-])CC1(Cl)CCC1 + hydrogen chloride (Cl): -1.323, -1.271
O=[N+]([O-])CC1CCC1 + chlorine (ClCl) → O=[N+]([O-])CC1CCC1Cl + hydrogen chloride (Cl): -1.385, -1.343
O=[N+]([O-])CC1CCC1 + hydrogen ([H][H]) → CCC(C)C[N+](=O)[O-]: -1.536, -1.217
O=[N+]([O-])CC1CCC1 + 3 hydrogen ([H][H]) → aminomethylcyclobutane (NCC1CCC1) + 2 water (O): -4.431, -4.277
O=[N+]([O-])CC1CO1 + chlorine (ClCl) → O=[N+]([O-])CC1(Cl)CO1 + hydrogen chloride (Cl): -1.270, -1.236
O=[N+]([O-])CC1CO1 + water (O) → O=[N+]([O-])CC(O)CO: -1.081, -0.598
O=[N+]([O-])CC1CO1 + chlorine (ClCl) → O=[N+]([O-])CC1OC1Cl + hydrogen chloride (Cl): -1.279, -1.246
O=[N+]([O-])CC1CO1 + methane (C) → methyloxirane (CC1CO1) + nitromethane (C[N+](=O)[O-]): 0.070, -0.034
O=[N+]([O-])CC1CO1 + 3 hydrogen ([H][H]) → aminomethyloxirane (NCC1CO1) + 2 water (O): -4.582, -4.415
O=[N+]([O-])CCc1ccccc1 + methane (C) → CC[N+](=O)[O-] + toluene (Cc1ccccc1): 0.123, -0.017
O=[N+]([O-])CCc1ccccc1 + nitric acid (O[N+](=O)[O-]) → O=[N+]([O-])CCc1cccc([N+](=O)[O-])c1 + water (O): -1.310, -1.240
O=[N+]([O-])CCc1ccccc1 + chlorine (ClCl) → O=[N+]([O-])CCc1ccccc1Cl + hydrogen chloride (Cl): -1.312, -1.278
O=[N+]([O-])CCc1ccccc1 + 3 hydrogen ([H][H]) → NCCc1ccccc1 + 2 water (O): -4.471, -4.331
O=[N+]([O-])CCc1ccccc1 + methane (C) → ethylbenzene (CCc1ccccc1) + nitromethane (C[N+](=O)[O-]): 0.213, 0.077
O=[N+]([O-])CCc1ccccc1 + nitric acid (O[N+](=O)[O-]) → O=[N+]([O-])CCc1ccccc1[N+](=O)[O-] + water (O): -1.249, -1.167
O=[N+]([O-])CCc1ccccc1 + chlorine (ClCl) → O=[N+]([O-])CCc1cccc(Cl)c1 + hydrogen chloride (Cl): -1.271, -1.241
O=[N+]([O-])CCc1ccccc1 + chlorine (ClCl) → O=[N+]([O-])CC(Cl)c1ccccc1 + hydrogen chloride (Cl): -1.186, -1.162
O=[N+]([O-])CCl + 3 hydrogen ([H][H]) → NCCl + 2 water (O): -5.015, -4.853
O=[N+]([O-])CCl + water (O) → O=[N+]([O-])CO + hydrogen chloride (Cl): -0.163, -0.131
O=[N+]([O-])CCl + chlorine (ClCl) → O=[N+]([O-])C(Cl)Cl + hydrogen chloride (Cl): -0.990, -0.959
O=[N+]([O-])COc1ccccc1 + nitric acid (O[N+](=O)[O-]) → O=[N+]([O-])COc1ccccc1[N+](=O)[O-] + water (O): -1.073, -1.005
O=[N+]([O-])COc1ccccc1 + chlorine (ClCl) → O=[N+]([O-])COc1cccc(Cl)c1 + hydrogen chloride (Cl): -1.247, -1.218
O=[N+]([O-])COc1ccccc1 + chlorine (ClCl) → O=[N+]([O-])C(Cl)Oc1ccccc1 + hydrogen chloride (Cl): -1.049, -1.027
O=[N+]([O-])COc1ccccc1 + chlorine (ClCl) → O=[N+]([O-])COc1ccccc1Cl + hydrogen chloride (Cl): -1.186, -1.162
O=[N+]([O-])COc1ccccc1 + 3 hydrogen ([H][H]) → NCOc1ccccc1 + 2 water (O): -4.784, -4.650
O=[N+]([O-])COc1ccccc1 + nitric acid (O[N+](=O)[O-]) → O=[N+]([O-])COc1cccc([N+](=O)[O-])c1 + water (O): -1.268, -1.203
O=[N+]([O-])CS + chlorine (ClCl) → O=[N+]([O-])C(S)Cl + hydrogen chloride (Cl): -1.002, -0.971
O=[N+]([O-])CS + 3 hydrogen ([H][H]) → NCS + 2 water (O): -4.677, -4.522
O=[N+]([O-])C[SiH3] + chlorine (ClCl) → O=[N+]([O-])C([SiH3])Cl + hydrogen chloride (Cl): -0.987, -0.959
O=[N+]([O-])C[SiH3] + 3 hydrogen ([H][H]) → NC[SiH3] + 2 water (O): -4.404, -4.243
O=[N+]([O-])Cc1ccc(C(F)(F)F)cc1 + nitric acid (O[N+](=O)[O-]) → O=[N+]([O-])Cc1ccc(C(F)(F)F)cc1[N+](=O)[O-] + water (O): -1.086, -0.992
O=[N+]([O-])Cc1ccc(C(F)(F)F)cc1 + methane (C) → Cc1ccc(C[N+](=O)[O-])cc1 + fluoroform (FC(F)F): 0.177, 0.066
O=[N+]([O-])Cc1ccc(C(F)(F)F)cc1 + methane (C) → nitromethane (C[N+](=O)[O-]) + Cc1ccc(C(F)(F)F)cc1: 0.068, -0.079
O=[N+]([O-])Cc1ccc(C(F)(F)F)cc1 + nitric acid (O[N+](=O)[O-]) → O=[N+]([O-])Cc1ccc(C(F)(F)F)c([N+](=O)[O-])c1 + water (O): -0.892, -0.813
O=[N+]([O-])Cc1ccc(C(F)(F)F)cc1 + chlorine (ClCl) → O=[N+]([O-])Cc1ccc(C(F)(F)F)c(Cl)c1 + hydrogen chloride (Cl): -1.105, -1.068
O=[N+]([O-])Cc1ccc(C(F)(F)F)cc1 + 3 hydrogen ([H][H]) → NCc1ccc(C(F)(F)F)cc1 + 2 water (O): -4.551, -4.413
O=[N+]([O-])Cc1ccc(C(F)(F)F)cc1 + chlorine (ClCl) → O=[N+]([O-])Cc1ccc(C(F)(F)F)cc1Cl + hydrogen chloride (Cl): -1.176, -1.141
O=[N+]([O-])Cc1ccc(C(F)(F)F)cc1 + chlorine (ClCl) → O=[N+]([O-])C(Cl)c1ccc(C(F)(F)F)cc1 + hydrogen chloride (Cl): -1.034, -0.998
O=[N+]([O-])Cc1ccc([N+](=O)[O-])cc1 + methane (C) → nitromethane (C[N+](=O)[O-]) + Cc1ccc([N+](=O)[O-])cc1: 0.038, -0.104
O=[N+]([O-])Cc1ccc([N+](=O)[O-])cc1 + chlorine (ClCl) → O=[N+]([O-])c1ccc(C(Cl)[N+](=O)[O-])cc1 + hydrogen chloride (Cl): -1.026, -0.990
O=[N+]([O-])Cc1ccc([N+](=O)[O-])cc1 + nitric acid (O[N+](=O)[O-]) → O=[N+]([O-])Cc1ccc([N+](=O)[O-])cc1[N+](=O)[O-] + water (O): -1.047, -0.952
O=[N+]([O-])Cc1ccc([N+](=O)[O-])cc1 + chlorine (ClCl) → O=[N+]([O-])Cc1ccc([N+](=O)[O-])cc1Cl + hydrogen chloride (Cl): -1.156, -1.121
O=[N+]([O-])Cc1ccc([N+](=O)[O-])cc1 + nitric acid (O[N+](=O)[O-]) → O=[N+]([O-])Cc1ccc([N+](=O)[O-])c([N+](=O)[O-])c1 + water (O): -0.770, -0.697
O=[N+]([O-])Cc1ccc([N+](=O)[O-])cc1 + chlorine (ClCl) → O=[N+]([O-])Cc1ccc([N+](=O)[O-])c(Cl)c1 + hydrogen chloride (Cl): -0.938, -0.911
O=[N+]([O-])Cc1ccc([N+](=O)[O-])cc1 + 3 hydrogen ([H][H]) → NCc1ccc([N+](=O)[O-])cc1 + 2 water (O): -4.582, -4.440
O=[N+]([O-])Cc1ccc([N+](=O)[O-])cc1 + 3 hydrogen ([H][H]) → Nc1ccc(C[N+](=O)[O-])cc1 + 2 water (O): -4.845, -4.705
O=[N+]([O-])Cc1ccco1 + nitric acid (O[N+](=O)[O-]) → O=[N+]([O-])Cc1cc([N+](=O)[O-])co1 + water (O): -1.135, -1.072
O=[N+]([O-])Cc1ccco1 + nitric acid (O[N+](=O)[O-]) → O=[N+]([O-])Cc1occc1[N+](=O)[O-] + water (O): -1.167, -1.092
O=[N+]([O-])Cc1ccco1 + 3 hydrogen ([H][H]) → 2-aminomethylfuran (NCc1ccco1) + 2 water (O): -4.594, -4.445
O=[N+]([O-])Cc1ccco1 + chlorine (ClCl) → O=[N+]([O-])Cc1ccc(Cl)o1 + hydrogen chloride (Cl): -1.128, -1.102
O=[N+]([O-])Cc1ccco1 + methane (C) → nitromethane (C[N+](=O)[O-]) + 2-methylfuran (Cc1ccco1): 0.016, -0.095
O=[N+]([O-])Cc1ccco1 + chlorine (ClCl) → O=[N+]([O-])C(Cl)c1ccco1 + hydrogen chloride (Cl): -0.974, -0.943
O=[N+]([O-])Cc1ccco1 + chlorine (ClCl) → O=[N+]([O-])Cc1cc(Cl)co1 + hydrogen chloride (Cl): -1.096, -1.073
O=[N+]([O-])Cc1ccncc1 + 3 hydrogen ([H][H]) → NCc1ccncc1 + 2 water (O): -4.566, -4.422
O=[N+]([O-])Cc1ccncc1 + nitric acid (O[N+](=O)[O-]) → O=[N+]([O-])Cc1ccncc1[N+](=O)[O-] + water (O): -1.096, -1.006
O=[N+]([O-])Cc1ccncc1 + chlorine (ClCl) → O=[N+]([O-])Cc1ccnc(Cl)c1 + hydrogen chloride (Cl): -1.304, -1.276
O=[N+]([O-])Cc1ccncc1 + chlorine (ClCl) → O=[N+]([O-])Cc1ccncc1Cl + hydrogen chloride (Cl): -1.186, -1.153
O=[N+]([O-])Cc1ccncc1 + chlorine (ClCl) → O=[N+]([O-])C(Cl)c1ccncc1 + hydrogen chloride (Cl): -1.028, -0.995
O=[N+]([O-])Cc1ccncc1 + nitric acid (O[N+](=O)[O-]) → O=[N+]([O-])Cc1ccnc([N+](=O)[O-])c1 + water (O): -1.180, -1.113
O=[N+]([O-])Cc1ccncc1 + methane (C) → nitromethane (C[N+](=O)[O-]) + Cc1ccncc1: 0.045, -0.092
BrC1CCCC(Br)N1 + hydrogen chloride (Cl) → ClC1CCCC(Br)N1 + hydrogen bromide (Br): 0.081, 0.076
BrC1CCCC(Br)N1 + chlorine (ClCl) → ClC1CCC(Br)NC1Br + hydrogen chloride (Cl): -1.291, -1.264
BrC1CCCC(Br)N1 → BrC1CCC=CN1 + hydrogen bromide (Br): 0.625, 0.143
BrC1CCCC(Br)N1 + chlorine (ClCl) → ClC1(Br)CCCC(Br)N1 + hydrogen chloride (Cl): -1.161, -1.125
BrC1CCCC(Br)N1 + ammonia (N) → NC1CCCC(Br)N1 + hydrogen bromide (Br): 0.052, 0.075